Conformers, computed (isolated molecules, atoms numbered as in the SMILES, hydrogens last, from a machine-learned potential, ±0.4 kJ/mol)

C/C(=N\O)c1cccc2nn([Si](C)(C)C)c(Cl)c12

conformer	shape	relative energy (kJ/mol)
1	C2-N3-O4-H22 178°; C1-C2-C5-C6 120°; N10-N11-Si12-C13 -125°	0.00
2	C2-N3-O4-H22 -180°; C1-C2-C5-C6 41°; N10-N11-Si12-C13 123°	2.67
3	C2-N3-O4-H22 178°; C1-C2-C5-C6 119°; N10-N11-Si12-C13 -167°	3.36

N[C@@H](CF)OC(F)(F)F

conformer	shape	relative energy (kJ/mol)
1	H10-N1-C2-C3 -56°; N1-C2-C3-F4 53°; N1-C2-O5-C6 94°; C2-O5-C6-F7 66°	0.00
2	H10-N1-C2-C3 -56°; N1-C2-C3-F4 53°; N1-C2-O5-C6 133°; C2-O5-C6-F7 57°	2.00
3	H10-N1-C2-C3 159°; N1-C2-C3-F4 -60°; N1-C2-O5-C6 96°; C2-O5-C6-F7 67°	11.80
4	H10-N1-C2-C3 -57°; N1-C2-C3-F4 48°; N1-C2-O5-C6 -75°; C2-O5-C6-F7 50°	12.37
5	H10-N1-C2-C3 -62°; N1-C2-C3-F4 -68°; N1-C2-O5-C6 -76°; C2-O5-C6-F7 -75°	16.63

CN(C)c1cccc(C(=O)NCC(=O)O)c1

conformer	shape	relative energy (kJ/mol)
1	C1-N2-C4-C5 -19°; C7-C8-C9-O10 -162°; C8-C9-N11-C12 177°; C9-N11-C12-C13 -172°; N11-C12-C13-O14 2°	0.00
2	C1-N2-C4-C5 164°; C7-C8-C9-O10 -21°; C8-C9-N11-C12 -177°; C9-N11-C12-C13 175°; N11-C12-C13-O14 -4°	2.61
3	C1-N2-C4-C5 164°; C7-C8-C9-O10 -28°; C8-C9-N11-C12 175°; C9-N11-C12-C13 77°; N11-C12-C13-O14 121°; hydrogen bond O15-H···O10 1.75 Å	3.79
4	C1-N2-C4-C5 -18°; C7-C8-C9-O10 160°; C8-C9-N11-C12 -171°; C9-N11-C12-C13 82°; N11-C12-C13-O14 9°	4.03
5	C1-N2-C4-C5 18°; C7-C8-C9-O10 160°; C8-C9-N11-C12 -171°; C9-N11-C12-C13 81°; N11-C12-C13-O14 8°	4.04